# Reaction enthalpies from bond strengths, computed (gas phase, 298.15 K, bond dissociation enthalpies in kcal/mol, from a machine-learned potential, ±0.5 kcal/mol)

CC(C)C1CN(O)CCO1 + bromine, BrBr → bromomethane, CBr + CC(Br)C1CN(O)CCO1: ΔH -6.4 kcal/mol
  broken: C-C in CC(C)C1CN(O)CCO1 89.0, Br-Br in bromine, BrBr 46.0
  formed: C-Br in bromomethane, CBr 70.2, C-Br in CC(Br)C1CN(O)CCO1 71.2